Effects of one substituent (calculated, gas phase, 298.15 K, ±0.5 kcal/mol)

**Bond dissociation enthalpy**

| substituent | molecule | product | bond dissociation enthalpy (kcal/mol) |
| --- | --- | --- | --- |
| bromo | NCC(Br)CF | NCC(Br)[CH]F + [H] | 97.3 |
| 4-aminophenyl | NCC(CF)c1ccc(N)cc1 | NCC([CH]F)c1ccc(N)cc1 + [H] | 99.3 |
| 4-(trifluoromethyl)phenyl | NCC(CF)c1ccc(C(F)(F)F)cc1 | NCC([CH]F)c1ccc(C(F)(F)F)cc1 + [H] | 99.3 |
| methyl | CC(CN)CF | CC([CH]F)CN + [H] | 99.6 |
| H | NCCCF | NCC[CH]F + [H] | 99.7 |
| hydroxy | NCC(O)CF | NCC(O)[CH]F + [H] | 100.1 |
| amino | NCC(N)CF | NCC(N)[CH]F + [H] | 100.6 |

**Deprotonation enthalpy**

| substituent | molecule | product | deprotonation enthalpy (kcal/mol) |
| --- | --- | --- | --- |
| 4-cyanophenyl | CCCC(C(=O)O)c1ccc(C#N)cc1 | CCC[C-](C(=O)O)c1ccc(C#N)cc1 | 338.4 |
| trimethylsilyl | CCCC(C(=O)O)[Si](C)(C)C | CCC[C-](C(=O)O)[Si](C)(C)C | 357.9 |
| isopropyl | CCCC(C(=O)O)C(C)C | CCC[C-](C(=O)O)C(C)C | 367.8 |
| hydroxy | CCCC(O)C(=O)O | CCC[C-](O)C(=O)O | 367.9 |
| H | CCCCC(=O)O | CCC[CH-]C(=O)O | 368.6 |
| methyl | CCCC(C)C(=O)O | CCC[C-](C)C(=O)O | 369.6 |

| substituent | molecule | product | deprotonation enthalpy (kcal/mol) |
| --- | --- | --- | --- |
| nitro | CC(C)CC(O)C[N+](=O)[O-] | CC(C)CC(O)[CH-][N+](=O)[O-] | 346.4 |
| formyl | CC(C)CC(O)CC=O | CC(C)CC(O)[CH-]C=O | 354.0 |
| acetyl | CC(=O)CC(O)CC(C)C | CC(=O)[CH-]C(O)CC(C)C | 356.6 |
| carboxy | CC(C)CC(O)CC(=O)O | CC(C)CC(O)[CH-]C(=O)O | 358.7 |
| methylsulfonyl | CC(C)CC(O)CS(C)(=O)=O | CC(C)CC(O)[CH-]S(C)(=O)=O | 359.9 |
| cyano | CC(C)CC(O)CC#N | CC(C)CC(O)[CH-]C#N | 363.3 |
| methoxycarbonyl | COC(=O)CC(O)CC(C)C | COC(=O)[CH-]C(O)CC(C)C | 363.5 |
| carbamoyl | CC(C)CC(O)CC(N)=O | CC(C)CC(O)[CH-]C(N)=O | 366.1 |